## Computed reaction enthalpies from bond strengths (gas phase, 298.15 K, bond dissociation enthalpies in kcal/mol, from a machine-learned potential, ±0.5 kcal/mol)

C#CN1CCOC(Br)C1 + ammonia, N → aminoacetylene, C#CN + BrC1CNCCO1; broken C-N in C#CN1CCOC(Br)C1 114.3, N-H in ammonia, N 107.2; formed C-N in aminoacetylene, C#CN 120.8, N-H in BrC1CNCCO1 97.2; ΔH 221.5 - 218.0 = 3.5 kcal/mol

C#CN1CCOC(C(=O)OC)C1 + chloromethane, CCl → methane, C + C#CN1CCOC(C(=O)OCCl)C1; broken H-C in C#CN1CCOC(C(=O)OC)C1 100.4, C-Cl in chloromethane, CCl 83.6; formed H-C in methane, C 104.7, C-Cl in C#CN1CCOC(C(=O)OCCl)C1 82.5; ΔH 184.0 - 187.2 = -3.2 kcal/mol